## Bonds broken and formed, computed (isolated molecules, 298.15 K, bond dissociation enthalpies in kJ/mol, from a machine-learned potential, ±3 kJ/mol)

CC(=O)Oc1cccc(NC(=O)CC(F)(F)F)c1 + hydrogen bromide, Br → CC(=O)Oc1cccc(NC(=O)CBr)c1 + fluoroform, FC(F)F; broken C-C in CC(=O)Oc1cccc(NC(=O)CC(F)(F)F)c1 394.2, Br-H in hydrogen bromide, Br 364.7; formed C-Br in CC(=O)Oc1cccc(NC(=O)CBr)c1 275.4, C-H in fluoroform, FC(F)F 446.1; ΔH 758.9 - 721.5 = 37.4 kJ/mol

CC(=O)Oc1cccc(NC(=O)CCN)c1 + hydrogen bromide, Br → NCBr + CC(=O)Nc1cccc(OC(C)=O)c1; broken C-C in CC(=O)Oc1cccc(NC(=O)CCN)c1 342.8, Br-H in hydrogen bromide, Br 364.7; formed C-Br in NCBr 285.1, C-H in CC(=O)Nc1cccc(OC(C)=O)c1 409.8; ΔH 707.5 - 694.9 = 12.6 kJ/mol